**Bond strengths (computed, gas phase, 298.15 K, ±1.9 kJ/mol)**

COCC(C)CBr:

| bond | radicals formed | bond dissociation enthalpy (kJ/mol) |
| --- | --- | --- |
| C-O | methyl radical, [CH3] + CC(C[O])CBr | 352 |
| C-O | methoxy radical, C[O] + [CH2]C(C)CBr | 364 |
| C-C | [CH2]OC + C[CH]CBr | 347 |
| C-C | COC[CH]CBr + methyl radical, [CH3] | 365 |
| C-C | C[CH]COC + [CH2]Br | 379 |
| C-Br | [CH2]C(C)COC + bromine atom, [Br] | 303 |
| C-H | [CH2]OCC(C)CBr + hydrogen atom, [H] | 404 |
| C-H | CO[CH]C(C)CBr + hydrogen atom, [H] | 399 |
| C-H | COC[C](C)CBr + hydrogen atom, [H] | 394 |
| C-H | [CH2]C(CBr)COC + hydrogen atom, [H] | 427 |
| C-H | COCC(C)[CH]Br + hydrogen atom, [H] | 418 |

COCC(C)CC(C)=O:

| bond | radicals formed | bond dissociation enthalpy (kJ/mol) |
| --- | --- | --- |
| C-O | methyl radical, [CH3] + CC(=O)CC(C)C[O] | 348 |
| C-O | methoxy radical, C[O] + [CH2]C(C)CC(C)=O | 363 |
| C-C | [CH2]OC + C[CH]CC(C)=O | 360 |
| C-C | COC[CH]CC(C)=O + methyl radical, [CH3] | 378 |
| C-C | C[CH]COC + [CH2]C(C)=O | 353 |
| C-C | [CH2]C(C)COC + acetyl radical, C[C]=O | 353 |
| C-C | COCC(C)C[C]=O + methyl radical, [CH3] | 353 |
| C-H | [CH2]OCC(C)CC(C)=O + hydrogen atom, [H] | 402 |
| C-H | CO[CH]C(C)CC(C)=O + hydrogen atom, [H] | 401 |
| C-H | COC[C](C)CC(C)=O + hydrogen atom, [H] | 407 |
| C-H | [CH2]C(COC)CC(C)=O + hydrogen atom, [H] | 427 |
| C-H | COCC(C)[CH]C(C)=O + hydrogen atom, [H] | 387 |
| C-H | [CH2]C(=O)CC(C)COC + hydrogen atom, [H] | 404 |

COCC(C)CC(C)C:

| bond | radicals formed | bond dissociation enthalpy (kJ/mol) |
| --- | --- | --- |
| C-O | methyl radical, [CH3] + CC(C)CC(C)C[O] | 349 |
| C-O | methoxy radical, C[O] + [CH2]C(C)CC(C)C | 361 |
| C-C | [CH2]OC + C[CH]CC(C)C | 355 |
| C-C | COC[CH]CC(C)C + methyl radical, [CH3] | 372 |
| C-C | C[CH]COC + [CH2]C(C)C | 370 |
| C-C | [CH2]C(C)COC + isopropyl radical, C[CH]C | 364 |
| C-C | C[CH]CC(C)COC + methyl radical, [CH3] | 367 |
| C-H | [CH2]OCC(C)CC(C)C + hydrogen atom, [H] | 402 |
| C-H | CO[CH]C(C)CC(C)C + hydrogen atom, [H] | 399 |
| C-H | COC[C](C)CC(C)C + hydrogen atom, [H] | 408 |
| C-H | [CH2]C(COC)CC(C)C + hydrogen atom, [H] | 428 |
| C-H | COCC(C)[CH]C(C)C + hydrogen atom, [H] | 416 |
| C-H | COCC(C)C[C](C)C + hydrogen atom, [H] | 404 |
| C-H | [CH2]C(C)CC(C)COC + hydrogen atom, [H] | 425 |

COCC(C)CCO:

| bond | radicals formed | bond dissociation enthalpy (kJ/mol) |
| --- | --- | --- |
| C-O | methyl radical, [CH3] + CC(C[O])CCO | 356 |
| C-O | methoxy radical, C[O] + [CH2]C(C)CCO | 368 |
| C-C | [CH2]OC + C[CH]CCO | 363 |
| C-C | COC[CH]CCO + methyl radical, [CH3] | 367 |
| C-C | C[CH]COC + [CH2]CO | 379 |
| C-C | [CH2]C(C)COC + [CH2]O | 368 |
| C-O | [CH2]CC(C)COC + hydroxyl radical, [OH] | 400 |
| C-H | [CH2]OCC(C)CCO + hydrogen atom, [H] | 407 |
| C-H | CO[CH]C(C)CCO + hydrogen atom, [H] | 401 |
| C-H | COC[C](C)CCO + hydrogen atom, [H] | 400 |
| C-H | [CH2]C(CCO)COC + hydrogen atom, [H] | 426 |
| C-H | COCC(C)[CH]CO + hydrogen atom, [H] | 412 |
| C-H | COCC(C)C[CH]O + hydrogen atom, [H] | 392 |
| O-H | COCC(C)CC[O] + hydrogen atom, [H] | 445 |

COCC(C)CCl:

| bond | radicals formed | bond dissociation enthalpy (kJ/mol) |
| --- | --- | --- |
| C-O | methyl radical, [CH3] + CC(C[O])CCl | 351 |
| C-O | methoxy radical, C[O] + [CH2]C(C)CCl | 363 |
| C-C | [CH2]OC + C[CH]CCl | 355 |
| C-C | COC[CH]CCl + methyl radical, [CH3] | 373 |
| C-C | C[CH]COC + [CH2]Cl | 373 |
| C-Cl | [CH2]C(C)COC + chlorine atom, [Cl] | 359 |
| C-H | [CH2]OCC(C)CCl + hydrogen atom, [H] | 404 |
| C-H | CO[CH]C(C)CCl + hydrogen atom, [H] | 400 |
| C-H | COC[C](C)CCl + hydrogen atom, [H] | 404 |
| C-H | [CH2]C(CCl)COC + hydrogen atom, [H] | 427 |
| C-H | COCC(C)[CH]Cl + hydrogen atom, [H] | 413 |

COCC(C)CF:

| bond | radicals formed | bond dissociation enthalpy (kJ/mol) |
| --- | --- | --- |
| C-O | methyl radical, [CH3] + CC(C[O])CF | 350 |
| C-O | methoxy radical, C[O] + [CH2]C(C)CF | 362 |
| C-C | [CH2]OC + C[CH]CF | 361 |
| C-C | COC[CH]CF + methyl radical, [CH3] | 381 |
| C-C | C[CH]COC + [CH2]F | 385 |
| C-F | [CH2]C(C)COC + fluorine atom, [F] | 475 |
| C-H | [CH2]OCC(C)CF + hydrogen atom, [H] | 403 |
| C-H | CO[CH]C(C)CF + hydrogen atom, [H] | 399 |
| C-H | COC[C](C)CF + hydrogen atom, [H] | 413 |
| C-H | [CH2]C(CF)COC + hydrogen atom, [H] | 427 |
| C-H | COCC(C)[CH]F + hydrogen atom, [H] | 420 |

COCC(C)CN(C)C:

| bond | radicals formed | bond dissociation enthalpy (kJ/mol) |
| --- | --- | --- |
| C-O | methyl radical, [CH3] + CC(C[O])CN(C)C | 346 |
| C-O | methoxy radical, C[O] + [CH2]C(C)CN(C)C | 360 |
| C-C | [CH2]OC + C[CH]CN(C)C | 356 |
| C-C | COC[CH]CN(C)C + methyl radical, [CH3] | 373 |
| C-C | C[CH]COC + [CH2]N(C)C | 338 |
| C-N | [CH2]C(C)COC + C[N]C | 332 |
| C-N | C[N]CC(C)COC + methyl radical, [CH3] | 324 |
| C-H | [CH2]OCC(C)CN(C)C + hydrogen atom, [H] | 402 |
| C-H | CO[CH]C(C)CN(C)C + hydrogen atom, [H] | 398 |
| C-H | COC[C](C)CN(C)C + hydrogen atom, [H] | 408 |
| C-H | [CH2]C(COC)CN(C)C + hydrogen atom, [H] | 426 |
| C-H | COCC(C)[CH]N(C)C + hydrogen atom, [H] | 385 |
| C-H | [CH2]N(C)CC(C)COC + hydrogen atom, [H] | 386 |

COCC(C)CSC:

| bond | radicals formed | bond dissociation enthalpy (kJ/mol) |
| --- | --- | --- |
| C-O | methyl radical, [CH3] + CSCC(C)C[O] | 349 |
| C-O | methoxy radical, C[O] + [CH2]C(C)CSC | 362 |
| C-C | [CH2]OC + C[CH]CSC | 353 |
| C-C | COC[CH]CSC + methyl radical, [CH3] | 370 |
| C-C | C[CH]COC + [CH2]SC | 342 |
| C-S | [CH2]C(C)COC + C[S] | 307 |
| C-S | COCC(C)C[S] + methyl radical, [CH3] | 304 |
| C-H | [CH2]OCC(C)CSC + hydrogen atom, [H] | 403 |
| C-H | CO[CH]C(C)CSC + hydrogen atom, [H] | 399 |
| C-H | COC[C](C)CSC + hydrogen atom, [H] | 402 |
| C-H | [CH2]C(COC)CSC + hydrogen atom, [H] | 426 |
| C-H | COCC(C)[CH]SC + hydrogen atom, [H] | 390 |
| C-H | [CH2]SCC(C)COC + hydrogen atom, [H] | 390 |